**Bonds broken and formed, computed (isolated molecules, 298.15 K, bond dissociation enthalpies in kcal/mol, ±0.5 kcal/mol)**

CC(C)C1CCCC1Cl + ClCl -> CC(Cl)C1CCCC1Cl + CCl; broken C-C in CC(C)C1CCCC1Cl 88.9, Cl-Cl in ClCl 57.8; formed C-Cl in CC(Cl)C1CCCC1Cl 86.0, C-Cl in CCl 83.6; ΔH 146.7 - 169.6 = -22.9 kcal/mol